**Computed deprotonation enthalpies of CSCC(C)(C)CN (gas phase, 298.15 K, ±1.9 kJ/mol)**

ion formed	atom	deprotonation enthalpy (kJ/mol)
CSCC(C)(C)C[NH-]	N	1619.2